# Computed geometry (gas phase, Å, at the energy minimum)

42
C12H18N4O6S2
C 0.61 0.93 -0.98
O 2.81 -0.67 -0.36
H -1.14 2.55 0.56
O 0.46 3.06 -3.10
H -2.53 4.00 -1.51
C -1.48 0.83 -2.42
C 2.58 -3.98 1.75
S -2.87 -0.69 0.50
S -0.33 3.23 -1.91
O 0.21 3.98 -0.81
H -2.61 2.00 -0.25
H -2.82 -2.57 1.67
H -1.93 0.87 1.89
H -0.92 0.92 -3.35
C 0.42 -0.35 -0.18
C 2.72 -2.60 1.56
C 1.77 -0.95 0.15
H 1.15 0.73 -1.90
H 4.09 -0.96 1.79
C 4.87 -2.88 2.43
N -0.28 -0.05 1.06
O -2.42 -1.57 -0.53
H -1.59 4.99 -2.66
C 3.91 -2.01 1.91
H -0.30 -0.85 1.68
H 5.84 -2.50 2.73
O 1.61 -1.93 1.09
H 1.21 1.62 -0.39
H -2.48 1.22 -2.57
C -1.58 1.74 -0.02
H -0.11 -1.10 -0.79
H -2.30 3.45 -3.21
C -1.58 0.53 0.92
O -4.11 0.02 0.39
N 4.70 -4.18 2.60
H -3.67 -1.37 2.47
N 3.54 -4.74 2.26
H -1.58 -0.23 -2.18
H 1.66 -4.48 1.48
C -1.86 3.98 -2.37
N -2.87 -1.59 1.89
C -0.76 1.57 -1.30
SMILES: C[C@]1(S(C)(=O)=O)C[C@@H](C(=O)Oc2ccnnc2)N[C@H](S(N)(=O)=O)C1

36
C11H19BrO4S
H -2.83 -2.96 -1.18
C 0.43 -0.42 0.23
C -0.38 -1.26 -0.76
C -1.62 -0.38 -1.04
H -1.56 2.99 1.58
C 0.41 -1.57 -2.03
H -2.08 -0.61 -2.00
H 0.74 -0.64 -2.49
C 1.20 2.00 1.93
H 0.90 2.75 2.67
Br 0.56 3.83 -0.18
S -0.83 -2.78 0.08
C -1.96 -3.59 -1.02
H -2.26 -4.50 -0.50
C -1.11 1.07 -0.95
H 1.29 -2.17 -1.79
O -1.57 -2.44 1.26
H -1.13 1.56 -1.92
H -1.46 -3.84 -1.95
H 1.09 1.20 -1.06
O -1.92 1.86 -0.08
C 0.26 2.11 0.74
C -1.21 2.07 1.13
H -0.04 -0.49 1.21
H -2.36 -0.52 -0.25
H -1.37 1.24 1.83
H 1.04 1.02 2.39
H 1.47 -0.74 0.31
H 3.22 2.08 2.59
O 0.34 -3.60 0.18
C 2.67 2.18 1.65
C 0.30 1.01 -0.33
H 2.86 3.17 1.24
H -0.20 -2.10 -2.76
O 3.09 1.17 0.73
H 4.01 1.32 0.52
SMILES: C[C@]1(S(C)(=O)=O)C[C@H]2OC[C@@](Br)(CCO)[C@H]2C1

24
C7H13FO2S
C -0.17 -0.34 1.33
C -0.61 1.07 1.73
O 0.49 -1.30 -2.46
H -1.70 1.13 1.81
C -0.46 -0.41 -0.19
F 1.22 2.06 0.61
H -0.18 1.42 2.66
H -1.54 1.29 -0.98
H -2.02 -1.09 -1.53
C -0.52 1.06 -0.67
H 2.27 0.51 -1.29
H -1.70 -2.19 -0.18
H -0.60 2.91 0.52
H 3.06 -1.08 -1.35
H 2.58 -0.40 0.22
S 0.81 -1.34 -1.06
C -1.77 -1.15 -0.48
H -0.70 -1.13 1.86
H 0.89 -0.46 1.54
C -0.18 1.91 0.55
C 2.33 -0.47 -0.83
H -2.56 -0.67 0.10
H 0.13 1.28 -1.51
O 0.93 -2.61 -0.40
SMILES: C[C@]1(S(C)(=O)=O)CC[C@@H](F)C1

29
C7H13BO7S
O -2.46 -0.93 0.60
H -0.12 -2.73 0.98
C -2.03 -0.17 -0.24
O -4.88 -0.39 -0.39
H 2.12 3.13 1.63
O -2.75 0.51 -1.13
C 0.14 -0.56 0.48
H 1.49 0.98 -1.57
H -5.65 1.06 -2.21
O -4.69 1.16 -2.18
O -0.75 0.11 -0.42
H 2.63 -2.27 -0.07
O 3.82 0.85 1.04
H 2.16 -1.88 1.61
H 3.02 0.09 -1.39
C 0.40 -2.06 0.30
B -4.15 0.40 -1.20
C 1.76 2.44 0.87
H 1.54 -0.74 -1.91
C 1.90 -1.76 0.56
H -4.31 -0.85 0.24
C 1.94 0.04 -1.26
H 2.13 2.73 -0.11
H 0.67 2.40 0.89
S 2.41 0.86 1.31
H -0.13 -0.32 1.51
H 0.22 -2.36 -0.73
C 1.62 -0.28 0.19
O 1.94 0.55 2.63
SMILES: C[C@]1(S(C)(=O)=O)CC[C@@H]1OC(=O)OB(O)O